Reaction energies, computed (gas phase, 298.15 K, from a machine-learned potential, ±0.9 kcal/mol)

reaction	type	reaction enthalpy (kcal/mol)	ΔG (kcal/mol)
c1ccc(Cc2nc(-c3ccccc3)cs2)cc1 + ClCl = Clc1ccccc1-c1csc(Cc2ccccc2)n1 + Cl	chlorination of the aromatic ring	-27.5	-26.6
c1ccc(Cc2nc(-c3ccccc3)cs2)cc1 + O[N+](=O)[O-] = O=[N+]([O-])c1ccccc1Cc1nc(-c2ccccc2)cs1 + O	nitration of the aromatic ring with nitric acid	-28.8	-26.5
c1ccc(Cc2nc(-c3ccccc3)cs2)cc1 + ClCl = Clc1cccc(Cc2nc(-c3ccccc3)cs2)c1 + Cl	chlorination of the aromatic ring	-29.5	-28.6
c1ccc(Cc2nc(-c3ccccc3)cs2)cc1 + O[N+](=O)[O-] = O=[N+]([O-])c1sc(Cc2ccccc2)nc1-c1ccccc1 + O	nitration of the aromatic ring with nitric acid	-21.3	-19.6
c1ccc(Cc2nc(C3CC3)cs2)cc1 + ClCl = Clc1sc(Cc2ccccc2)nc1C1CC1 + Cl	chlorination of the aromatic ring	-25.1	-24.6
c1ccc(Cc2nc(C3CC3)cs2)cc1 + ClCl = ClC1(c2csc(Cc3ccccc3)n2)CC1 + Cl	chlorination of a saturated carbon	-29.0	-28.1
c1ccc(Cc2nc(C3CC3)cs2)cc1 + [H][H] = CC(C)c1csc(Cc2ccccc2)n1	opening of the three-membered ring with hydrogen	-36.5	-28.6
c1ccc(Cc2nc(C3CC3)cs2)cc1 + C = Cc1ccccc1 + Cc1nc(C2CC2)cs1	exchange of groups with methane	4.4	0.4